Computed isomers (gas phase, 298.15 K)

C7H14F2OSi (±0.2 kcal/mol)

| isomer | enthalpy above the lowest of these (kcal/mol) |
| --- | --- |
| C[Si](C)(C)/C=C/OCC(F)F | 0.0 |
| C[Si](C)(C)/C=C\OCC(F)F | 0.6 |

C15H14N2 (±0.3 kcal/mol)

| isomer | enthalpy above the lowest of these (kcal/mol) |
| --- | --- |
| C=C[C@H](N/C=C\C#CC)c1ccc(C#N)cc1 | 0.0 |
| C=C[C@H](N/C=C/C#CC)c1ccc(C#N)cc1 | 1.4 |

C14H25NO2 (±0.7 kcal/mol)

| isomer | enthalpy above the lowest of these (kcal/mol) |
| --- | --- |
| COC(=O)[C@H]1C[C@@H]2C[C@H](N)C[C@]2(C(C)(C)C)C1 | 0.0 |
| C1CN[C@H]2CC[C@H](CO[C@@H]3CCOC3)C[C@@H]2C1 | 25.7 |
| CC(C)(C/C=N/O)[C@H]1CC[C@@H]2CCCC[C@H]2O1 | 38.6 |
| C1CC[C@]23COCC[C@@H]2CCNCC[C@@H]3OC1 | 40.6 |

C5H8N4O2S (±0.5 kcal/mol)

| isomer | enthalpy above the lowest of these (kcal/mol) |
| --- | --- |
| Cc1cnnc(N)c1S(N)(=O)=O | 0.0 |
| CS(=O)(=O)c1cnnc(NN)c1 | 35.8 |
| CSCNc1nc[nH]c1[N+](=O)[O-] | 43.9 |
| CCN(O)CC(=O)c1nnns1 | 55.2 |

C5H6N4O3 (±0.5 kcal/mol)

| isomer | enthalpy above the lowest of these (kcal/mol) |
| --- | --- |
| [N-]=[N+]=NC(=O)CC(=O)CC(N)=O | 0.0 |
| [N-]=[N+]=NC(=O)CC(=O)NCC=O | 9.4 |
| CC(=O)Nc1cc([N+](=O)[O-])n[nH]1 | 42.4 |

C11H10N2O (±0.2 kcal/mol)

| isomer | enthalpy above the lowest of these (kcal/mol) |
| --- | --- |
| CC(=O)N/C=C/c1cccc(C#N)c1 | 0.0 |
| CC(=O)N/C=C\c1cccc(C#N)c1 | 0.7 |

C6H8O3 (±0.19 kcal/mol)

| isomer | enthalpy above the lowest of these (kcal/mol) |
| --- | --- |
| C=CCO/C=C/C(=O)O | 0.0 |
| C=CCO/C=C\C(=O)O | 4.2 |

C6H12N2S2 (±0.2 kcal/mol)

| isomer | enthalpy above the lowest of these (kcal/mol) |
| --- | --- |
| C1NC[C@@H]2CNCS[C@H]2S1 | 0.0 |
| C1NC[C@@H]2CNCS[C@@H]2S1 | 1.6 |